Computed conformers (isolated molecules, atoms numbered as in the SMILES, hydrogens last, machine-learned potential, ±0.4 kJ/mol)

CO/C(CC(F)(F)F)=N/CO:

conformer: shape | ΔE (kJ/mol)
1: C1-O2-C3-C4 178°; O2-C3-C4-C5 -83°; C3-C4-C5-F6 -60°; C3-N9-C10-O11 71°; N9-C10-O11-H19 60° | 0.0
2: C1-O2-C3-C4 -179°; O2-C3-C4-C5 65°; C3-C4-C5-F6 166°; C3-N9-C10-O11 60°; N9-C10-O11-H19 57° | 3.7
3: C1-O2-C3-C4 179°; O2-C3-C4-C5 -82°; C3-C4-C5-F6 -61°; C3-N9-C10-O11 66°; N9-C10-O11-H19 159° | 8.8

CO/C(CC(F)(F)F)=N\CO:

1: C1-O2-C3-C4 19°; O2-C3-C4-C5 84°; C3-C4-C5-F6 62°; C3-N9-C10-O11 167°; N9-C10-O11-H19 41° | 0.0
2: C1-O2-C3-C4 16°; O2-C3-C4-C5 85°; C3-C4-C5-F6 -57°; C3-N9-C10-O11 57°; N9-C10-O11-H19 -66° | 4.7
3: C1-O2-C3-C4 2°; O2-C3-C4-C5 178°; C3-C4-C5-F6 -180°; C3-N9-C10-O11 169°; N9-C10-O11-H19 35° | 5.6
4: C1-O2-C3-C4 -7°; O2-C3-C4-C5 178°; C3-C4-C5-F6 -61°; C3-N9-C10-O11 59°; N9-C10-O11-H19 -66° | 10.1
5: C1-O2-C3-C4 -19°; O2-C3-C4-C5 -84°; C3-C4-C5-F6 -61°; C3-N9-C10-O11 -175°; N9-C10-O11-H19 -176° | 12.7